Computed isomers of C12H18N6OS (isolated molecules, 298.15 K, ±0.013 eV)

| isomer | ΔH relative to the lowest isomer listed (eV) |
| --- | --- |
| CS[C@](C)(n1nnc2nc(/C=N/O)ncc21)C(C)(C)C | 0.033 |
| CS[C@](C)(n1nnc2nc(/C=N\O)ncc21)C(C)(C)C | 0.000 |